Computed conformers of O=[N+]([O-])c1ccc(C=C=CCF)cc1 (isolated molecules, atoms numbered as in the SMILES, hydrogens last, ±0.4 kJ/mol)

| conformer | shape | ΔE (kJ/mol) |
| --- | --- | --- |
| 1 | O1-N2-C4-C5 0°; C6-C7-C8-C9 -3°; C9-C10-C11-F12 -119° | 0.0 |
| 2 | O1-N2-C4-C5 -180°; C6-C7-C8-C9 -180°; C9-C10-C11-F12 -120° | 0.9 |
| 3 | O1-N2-C4-C5 1°; C6-C7-C8-C9 4°; C9-C10-C11-F12 3° | 4.3 |